# Proton affinities (computed, gas phase, 298.15 K, from a machine-learned potential, ±2 kJ/mol)

## CC(=O)C1CCN(C(F)(F)F)C(=O)C1

ion formed: atom, proton affinity (kJ/mol)
CC(=O)C1CCN(C(F)(F)F)C(=[OH+])C1: O, 878
CC(=[OH+])C1CCN(C(F)(F)F)C(=O)C1: O, 799

## CC#CCCC#N

CC#CCCC#[NH+]: N, 802

## O=CN(C[SiH3])Cc1ccc(Cl)cc1

[OH+]=CN(C[SiH3])Cc1ccc(Cl)cc1: O, 901

## COc1nc2ccc(S)cc2[nH]1

COc1[nH]c2cc(S)ccc2[nH+]1: N, 945
COc1nc2ccc([SH2+])cc2[nH]1: S, 822
C[OH+]c1nc2ccc(S)cc2[nH]1: O, 728

## NC(=O)Oc1cnsc1

NC(=O)Oc1c[nH+]sc1: N, 887
NC(=[OH+])Oc1cnsc1: O, 829
NC(=O)[OH+]c1cnsc1: O, 714

## N#Cc1ncc[nH]1

N#Cc1[nH]cc[nH+]1: N, 879
[NH+]#Cc1ncc[nH]1: N, 786